Binding of pairs of molecules (computed, isolated molecules, best geometry found, against the relaxed molecules far apart, machine-learned potential, ±0.1 kcal/mol)

pair	interaction energy (kcal/mol)	closest contact
guanidinium (NC(N)=[NH2+]) with cyclohexane (C1CCCCC1)	-1.7	H···H 2.04 Å